## Conformers of CS(=O)(=O)[C@@H]1CCC[C@@H](C(N)=O)O1 (calculated, isolated molecules, atoms numbered as in the SMILES, hydrogens last, machine-learned potential, ±0.004 eV)

conformer	shape	relative energy (eV)
1	C1-S2-C5-C6 -178°; C8-C9-C10-N11 118°; C9-C10-N11-H25 0°; S2 on C5 axial; C10 on C9 equatorial	0.000
2	C1-S2-C5-C6 175°; C8-C9-C10-N11 153°; C9-C10-N11-H25 8°; S2 on C5 equatorial; C10 on C9 axial	0.086
3	C1-S2-C5-C6 179°; C8-C9-C10-N11 123°; C9-C10-N11-H25 -175°	0.135
4	C1-S2-C5-C6 177°; C8-C9-C10-N11 -59°; C9-C10-N11-H25 -172°; S2 on C5 equatorial; C10 on C9 axial	0.157
5	C1-S2-C5-C6 40°; C8-C9-C10-N11 136°; C9-C10-N11-H25 2°; S2 on C5 axial; C10 on C9 equatorial	0.196